Reaction enthalpies from bond strengths, calculated (gas phase, 298.15 K, bond dissociation enthalpies in kcal/mol, ±0.5 kcal/mol):

CS(=O)(=O)c1ncccc1N + hydrogen peroxide, OO -> Nc1cccnc1O + CS(=O)(=O)O: ΔH -76.3 kcal/mol
  broken: C-S in CS(=O)(=O)c1ncccc1N 78.5, O-O in hydrogen peroxide, OO 50.1
  formed: C-O in Nc1cccnc1O 114.5, S-O in CS(=O)(=O)O 90.4

CC(=O)OC1CCNC1 + methane, C -> methyl acetate, COC(C)=O + pyrrolidine, C1CCNC1: ΔH 8.7 kcal/mol
  broken: O-C in CC(=O)OC1CCNC1 88.5, C-H in methane, C 104.7
  formed: O-C in methyl acetate, COC(C)=O 87.2, C-H in pyrrolidine, C1CCNC1 97.3